**Computed enthalpies of homolysis (gas phase, 298.15 K, ±0.5 kcal/mol)**

NCC[SiH2]c1ccc(C(F)(F)F)cc1

bond,radicals formed,enthalpy of homolysis (kcal/mol)
C-F,NCC[SiH2]c1ccc([C](F)F)cc1 + [F],119.3
C-H,NCC[SiH2]c1c[c]c(C(F)(F)F)cc1 + [H],113.5
C-H,NCC[SiH2]c1[c]cc(C(F)(F)F)cc1 + [H],111.7
C-C,NCC[SiH2]c1cc[c]cc1 + F[C](F)F,110.4
C-Si,NCC[SiH2] + FC(F)(F)c1cc[c]cc1,101.6
N-H,[NH]CC[SiH2]c1ccc(C(F)(F)F)cc1 + [H],100.4
C-H,NC[CH][SiH2]c1ccc(C(F)(F)F)cc1 + [H],97.2
Si-H,NCC[SiH]c1ccc(C(F)(F)F)cc1 + [H],92.4
C-H,N[CH]C[SiH2]c1ccc(C(F)(F)F)cc1 + [H],91.3
C-Si,[CH2]CN + FC(F)(F)c1ccc([SiH2])cc1,87.6
C-N,[NH2] + [CH2]C[SiH2]c1ccc(C(F)(F)F)cc1,84.7
C-C,[CH2]N + [CH2][SiH2]c1ccc(C(F)(F)F)cc1,81.4

NC[SiH2]CC=O

bond,radicals formed,enthalpy of homolysis (kcal/mol)
N-H,[NH]C[SiH2]CC=O + [H],96.6
C-H,NC[SiH2][CH]C=O + [H],94.0
Si-H,NC[SiH]CC=O + [H],92.7
C-H,NC[SiH2]C[C]=O + [H],89.6
C-H,N[CH][SiH2]CC=O + [H],84.2
C-Si,NC[SiH2] + [CH2]C=O,84.2
C-C,[CH2][SiH2]CN + [CH]=O,83.9
C-N,[NH2] + [CH2][SiH2]CC=O,80.8
C-Si,[CH2]N + O=CC[SiH2],78.7

NC[SiH2]Cc1ccccc1

bond,radicals formed,enthalpy of homolysis (kcal/mol)
C-H,NC[SiH2]Cc1cc[c]cc1 + [H],112.9
C-H,NC[SiH2]Cc1[c]cccc1 + [H],112.8
C-H,NC[SiH2]Cc1c[c]ccc1 + [H],112.3
C-C,[CH2][SiH2]CN + [c]1ccccc1,102.5
N-H,[NH]C[SiH2]Cc1ccccc1 + [H],95.8
Si-H,NC[SiH]Cc1ccccc1 + [H],92.8
C-H,NC[SiH2][CH]c1ccccc1 + [H],89.7
C-H,N[CH][SiH2]Cc1ccccc1 + [H],85.7
C-N,[NH2] + [CH2][SiH2]Cc1ccccc1,81.0
C-Si,[CH2]N + [SiH2]Cc1ccccc1,78.6
C-Si,NC[SiH2] + [CH2]c1ccccc1,78.4

NC[SiH2]c1ccncc1

bond,radicals formed,enthalpy of homolysis (kcal/mol)
C-H,NC[SiH2]c1[c]cncc1 + [H],111.7
C-H,NC[SiH2]c1c[c]ncc1 + [H],106.7
C-Si,NC[SiH2] + [c]1ccncc1,99.6
N-H,[NH]C[SiH2]c1ccncc1 + [H],96.2
Si-H,NC[SiH]c1ccncc1 + [H],91.2
C-H,N[CH][SiH2]c1ccncc1 + [H],85.6
C-N,[NH2] + [CH2][SiH2]c1ccncc1,80.8
C-Si,[CH2]N + [SiH2]c1ccncc1,76.3

Nc1ccc(C[SiH2]F)cc1

bond,radicals formed,enthalpy of homolysis (kcal/mol)
F-Si,Nc1ccc(C[SiH2])cc1 + [F],155.4
C-H,Nc1[c]cc(C[SiH2]F)cc1 + [H],113.2
C-H,Nc1c[c]c(C[SiH2]F)cc1 + [H],112.5
C-N,[NH2] + F[SiH2]Cc1cc[c]cc1,104.1
C-C,Nc1cc[c]cc1 + [CH2][SiH2]F,102.3
Si-H,Nc1ccc(C[SiH]F)cc1 + [H],94.9
N-H,[NH]c1ccc(C[SiH2]F)cc1 + [H],90.1
C-H,Nc1ccc([CH][SiH2]F)cc1 + [H],86.5
C-Si,[CH2]c1ccc(N)cc1 + F[SiH2],79.6

Nc1ccc(C[SiH2]c2ccco2)cc1

bond,radicals formed,enthalpy of homolysis (kcal/mol)
C-H,Nc1ccc(C[SiH2]c2c[c]co2)cc1 + [H],119.7
C-H,Nc1ccc(C[SiH2]c2[c]cco2)cc1 + [H],119.5
C-H,Nc1ccc(C[SiH2]c2cc[c]o2)cc1 + [H],119.1
C-H,Nc1[c]cc(C[SiH2]c2ccco2)cc1 + [H],113.0
C-H,Nc1c[c]c(C[SiH2]c2ccco2)cc1 + [H],112.4
C-Si,Nc1ccc(C[SiH2])cc1 + [c]1ccco1,109.9
C-N,[NH2] + [c]1ccc(C[SiH2]c2ccco2)cc1,103.7
C-C,Nc1cc[c]cc1 + [CH2][SiH2]c1ccco1,102.9
Si-H,Nc1ccc(C[SiH]c2ccco2)cc1 + [H],91.2
N-H,[NH]c1ccc(C[SiH2]c2ccco2)cc1 + [H],89.2
C-H,Nc1ccc([CH][SiH2]c2ccco2)cc1 + [H],86.7
C-Si,[CH2]c1ccc(N)cc1 + [SiH2]c1ccco1,75.0

O=C(O)C[SiH2]C[N+](=O)[O-]

bond,radicals formed,enthalpy of homolysis (kcal/mol)
O-H,[O]C(=O)C[SiH2]C[N+](=O)[O-] + [H],109.7
C-O,O=[C]C[SiH2]C[N+](=O)[O-] + [OH],109.4
C-H,O=C(O)C[SiH2][CH][N+](=O)[O-] + [H],97.2
C-H,O=C(O)[CH][SiH2]C[N+](=O)[O-] + [H],96.4
Si-H,O=C(O)C[SiH]C[N+](=O)[O-] + [H],93.6
C-C,O=[C]O + [CH2][SiH2]C[N+](=O)[O-],92.3
C-Si,O=C(O)C[SiH2] + [CH2][N+](=O)[O-],89.1
C-Si,[CH2]C(=O)O + O=[N+]([O-])C[SiH2],87.4
C-N,[CH2][SiH2]CC(=O)O + O=[N+][O-],58.2

O=C(O)[SiH2]Cc1cccs1

bond,radicals formed,enthalpy of homolysis (kcal/mol)
C-H,O=C(O)[SiH2]Cc1cc[c]s1 + [H],117.8
C-H,O=C(O)[SiH2]Cc1[c]ccs1 + [H],116.3
C-H,O=C(O)[SiH2]Cc1c[c]cs1 + [H],115.3
C-C,[CH2][SiH2]C(=O)O + [c]1cccs1,106.6
C-O,O=[C][SiH2]Cc1cccs1 + [OH],102.9
O-H,[O]C(=O)[SiH2]Cc1cccs1 + [H],92.7
Si-H,O=C(O)[SiH]Cc1cccs1 + [H],90.7
C-H,O=C(O)[SiH2][CH]c1cccs1 + [H],85.6
C-Si,O=[C]O + [SiH2]Cc1cccs1,84.0
C-Si,O=C(O)[SiH2] + [CH2]c1cccs1,73.5